# Molecules in contact, computed (gas phase, best geometry found, against the relaxed molecules far apart, ±0.004 eV)

{"pair": "hydrogen sulfide, S with neopentane, CC(C)(C)C", "interaction_energy_ev": -0.053, "closest_contact": "H···H 2.70 Å"}
{"pair": "CS[C@@H](C)CN with bromomethane, CBr", "interaction_energy_ev": -0.127, "closest_contact": "N···H 2.48 Å"}
{"pair": "CCCC1CC1 with acetone, CC(C)=O", "interaction_energy_ev": -0.135, "closest_contact": "H···H 2.53 Å"}
{"pair": "N#CC1CC1 with dimethyl sulfide, CSC", "interaction_energy_ev": -0.235, "closest_contact": "N···H 2.57 Å"}
{"pair": "FCOCS with acetonitrile, CC#N", "interaction_energy_ev": -0.244, "closest_contact": "H···N 2.29 Å"}
{"pair": "Br[C@@H]1C=CCC1 with aniline, Nc1ccccc1", "interaction_energy_ev": -0.254, "closest_contact": "H···C 2.72 Å"}
{"pair": "CS/C(C)=N/O with acetaldehyde, CC=O", "interaction_energy_ev": -0.340, "closest_contact": "H···O 1.86 Å"}
{"pair": "pyridinium, c1cc[nH+]cc1 with thiophene, c1ccsc1", "interaction_energy_ev": -0.620, "closest_contact": "H···C 2.20 Å"}

20
S and CC(C)(C)C, interaction energy -0.053 eV
S -2.205 -0.977 2.802
H -2.804 -1.358 3.935
H -1.105 -0.584 3.452
C 1.190 -0.398 0.548
C 0.359 0.171 -0.599
C -0.531 1.296 -0.077
C -0.511 -0.933 -1.192
C 1.291 0.722 -1.675
H 1.813 0.375 1.000
H 1.845 -1.196 0.194
H 0.547 -0.816 1.324
H -1.129 1.722 -0.884
H 0.069 2.098 0.357
H -1.216 0.933 0.690
H 0.105 -1.740 -1.593
H -1.171 -1.357 -0.434
H -1.131 -0.547 -2.002
H 1.923 1.515 -1.272
H 1.940 -0.062 -2.066
H 0.721 1.136 -2.508

22
CS[C@@H](C)CN and CBr, interaction energy -0.127 eV
C 1.087 1.150 -2.328
S 1.998 -0.356 -1.937
C 1.263 -0.838 -0.348
C 1.503 0.186 0.750
C -0.211 -1.198 -0.509
N -0.745 -1.765 0.730
H 1.230 1.913 -1.566
H 1.504 1.514 -3.264
H 0.027 0.958 -2.471
H 1.815 -1.752 -0.109
H 1.115 -0.188 1.696
H 2.565 0.398 0.855
H 0.987 1.121 0.525
H -0.782 -0.292 -0.723
H -0.316 -1.859 -1.374
H -0.382 -2.699 0.870
H -1.751 -1.851 0.658
C -2.042 1.160 1.838
Br -3.421 0.672 0.563
H -1.381 0.306 1.931
H -2.536 1.396 2.772
H -1.526 2.025 1.440